**Calculated reaction enthalpies from bond strengths (gas phase, 298.15 K, bond dissociation enthalpies in kcal/mol, ±0.5 kcal/mol)**

CCC(=S)CC(N)=O + bromine (BrBr) -> bromomethane (CBr) + NC(=O)CC(=S)CBr
Broken: C-C in CCC(=S)CC(N)=O 72.0, Br-Br in bromine (BrBr) 46.0
Formed: C-Br in bromomethane (CBr) 70.2, C-Br in NC(=O)CC(=S)CBr 51.4
ΔH = 118.0 - 121.6 = -3.6 kcal/mol

CCC(=S)CCC(C)=O + hydrogen sulfide (S) -> CCC(=S)S + 2-butanone (CCC(C)=O)
Broken: C-C in CCC(=S)CCC(C)=O 85.6, S-H in hydrogen sulfide (S) 90.9
Formed: C-S in CCC(=S)S 73.7, C-H in 2-butanone (CCC(C)=O) 101.7
ΔH = 176.5 - 175.4 = 1.1 kcal/mol

CCC(=S)CN(C)C + chloromethane (CCl) -> CCC(C)=S + CN(C)CCl
Broken: C-C in CCC(=S)CN(C)C 75.3, C-Cl in chloromethane (CCl) 83.6
Formed: C-C in CCC(C)=S 83.6, C-Cl in CN(C)CCl 81.9
ΔH = 158.9 - 165.5 = -6.6 kcal/mol

CCCC=S + water (O) -> OCCCC=S + hydrogen ([H][H])
Broken: C-H in CCCC=S 101.5, O-H in water (O) 118.6
Formed: C-O in OCCCC=S 94.5, H-H in hydrogen ([H][H]) 104.1
ΔH = 220.1 - 198.6 = 21.5 kcal/mol

COC(=O)C(C)=S + hydrogen chloride (Cl) -> chloromethane (CCl) + CC(=S)C(=O)O
Broken: C-O in COC(=O)C(C)=S 83.5, Cl-H in hydrogen chloride (Cl) 103.0
Formed: C-Cl in chloromethane (CCl) 83.6, O-H in CC(=S)C(=O)O 107.2
ΔH = 186.5 - 190.8 = -4.3 kcal/mol

COC(=O)CC=S + hydrogen bromide (Br) -> S=CBr + methyl acetate (COC(C)=O)
Broken: C-C in COC(=O)CC=S 79.8, Br-H in hydrogen bromide (Br) 87.2
Formed: C-Br in S=CBr 64.8, C-H in methyl acetate (COC(C)=O) 98.5
ΔH = 167.0 - 163.3 = 3.7 kcal/mol